# Conformers (calculated, isolated molecules, atoms numbered as in the SMILES, hydrogens last, ±0.1 kcal/mol)

## COC/C=C\C(=O)O

| conformer | shape | energy above the lowest (kcal/mol) |
| --- | --- | --- |
| 1 | C1-O2-C3-C4 -180°; O2-C3-C4-C5 179°; C4-C5-C6-O7 0°; C5-C6-O8-H16 180° | 0.00 |
| 2 | C1-O2-C3-C4 -76°; O2-C3-C4-C5 169°; C4-C5-C6-O7 5°; C5-C6-O8-H16 -179° | 1.14 |
| 3 | C1-O2-C3-C4 -179°; O2-C3-C4-C5 180°; C4-C5-C6-O7 -180°; C5-C6-O8-H16 -180° | 1.63 |

## COC/C=C/C(=O)OC

| conformer | shape | energy above the lowest (kcal/mol) |
| --- | --- | --- |
| 1 | C1-O2-C3-C4 -180°; O2-C3-C4-C5 0°; C4-C5-C6-O7 1°; C5-C6-O8-C9 -180° | 0.00 |
| 2 | C1-O2-C3-C4 -82°; O2-C3-C4-C5 -8°; C4-C5-C6-O7 0°; C5-C6-O8-C9 -179° | 0.76 |
| 3 | C1-O2-C3-C4 -180°; O2-C3-C4-C5 0°; C4-C5-C6-O7 -180°; C5-C6-O8-C9 -180° | 0.79 |
| 4 | C1-O2-C3-C4 -176°; O2-C3-C4-C5 -131°; C4-C5-C6-O7 1°; C5-C6-O8-C9 -180° | 1.26 |
| 5 | C1-O2-C3-C4 -177°; O2-C3-C4-C5 -130°; C4-C5-C6-O7 -177°; C5-C6-O8-C9 -179° | 1.68 |

## COC/C=C/C(F)(F)F

| conformer | shape | energy above the lowest (kcal/mol) |
| --- | --- | --- |
| 1 | C1-O2-C3-C4 180°; O2-C3-C4-C5 0°; C4-C5-C6-F7 1° | 0.00 |
| 2 | C1-O2-C3-C4 84°; O2-C3-C4-C5 8°; C4-C5-C6-F7 0° | 0.88 |
| 3 | C1-O2-C3-C4 70°; O2-C3-C4-C5 -126°; C4-C5-C6-F7 -120° | 1.21 |
| 4 | C1-O2-C3-C4 178°; O2-C3-C4-C5 127°; C4-C5-C6-F7 -2° | 1.37 |
| 5 | C1-O2-C3-C4 -79°; O2-C3-C4-C5 -123°; C4-C5-C6-F7 119° | 2.52 |

## COC/C=C\C(F)(F)F

| conformer | shape | energy above the lowest (kcal/mol) |
| --- | --- | --- |
| 1 | C1-O2-C3-C4 -180°; O2-C3-C4-C5 -159°; C4-C5-C6-F7 -155° | 0.00 |
| 2 | C1-O2-C3-C4 73°; O2-C3-C4-C5 -130°; C4-C5-C6-F7 -58° | 0.14 |
| 3 | C1-O2-C3-C4 73°; O2-C3-C4-C5 -136°; C4-C5-C6-F7 -174° | 0.16 |
| 4 | C1-O2-C3-C4 -81°; O2-C3-C4-C5 -155°; C4-C5-C6-F7 -37° | 1.52 |
| 5 | C1-O2-C3-C4 -172°; O2-C3-C4-C5 56°; C4-C5-C6-F7 147° | 2.23 |

## COC/C=C\CC#N

| conformer | shape | energy above the lowest (kcal/mol) |
| --- | --- | --- |
| 1 | C1-O2-C3-C4 73°; O2-C3-C4-C5 34°; C4-C5-C6-C7 -106° | 0.00 |
| 2 | C1-O2-C3-C4 179°; O2-C3-C4-C5 -3°; C4-C5-C6-C7 -127° | 0.12 |
| 3 | C1-O2-C3-C4 -71°; O2-C3-C4-C5 116°; C4-C5-C6-C7 -114° | 0.34 |
| 4 | C1-O2-C3-C4 -174°; O2-C3-C4-C5 -121°; C4-C5-C6-C7 -114° | 0.59 |

## COC/C=C/Cl

| conformer | shape | energy above the lowest (kcal/mol) |
| --- | --- | --- |
| 1 | C1-O2-C3-C4 180°; O2-C3-C4-C5 0° | 0.00 |
| 2 | C1-O2-C3-C4 -71°; O2-C3-C4-C5 120° | 0.14 |
| 3 | C1-O2-C3-C4 -177°; O2-C3-C4-C5 -122° | 0.49 |
| 4 | C1-O2-C3-C4 -72°; O2-C3-C4-C5 -114° | 1.47 |